Geometry and vibrations of O=S(=O)(c1ncccc1/C=N/O)[C@H]1CCc2cscc2C1, C14H14N2O3S2, calculated (isolated molecules, Å, at the energy minimum)

35
O=S(=O)(c1ncccc1/C=N/O)[C@H]1CCc2cscc2C1 C14H14N2O3S2
O -1.228 2.082 -0.229
C -3.229 -1.046 2.403
N -0.546 -0.525 1.902
H 1.176 0.773 0.613
H 3.579 3.094 -2.546
H -2.517 -1.936 4.224
H 5.581 -0.780 -1.312
H 0.738 -1.642 -0.078
H -4.276 -1.236 2.590
C 1.271 -0.938 -0.714
H 1.228 2.500 -1.131
O -1.430 0.014 -1.575
C 2.776 -1.089 -0.507
S -0.909 0.694 -0.420
C 2.902 1.231 -1.594
C -3.877 0.052 0.258
O -5.922 0.296 -0.496
C -0.925 -1.145 3.019
H 3.107 -2.064 -0.866
H -3.592 0.581 -0.644
H 1.001 -1.151 -1.750
N -5.104 -0.201 0.511
C 0.861 0.496 -0.393
H -6.801 0.048 -0.198
C 3.784 2.109 -2.160
C -1.493 -0.173 1.039
C -2.864 -0.392 1.223
H 2.990 -1.057 0.564
C 1.426 1.472 -1.430
H 0.917 1.305 -2.383
C 4.867 0.005 -1.498
C -2.255 -1.429 3.307
C 3.532 0.010 -1.202
H -0.134 -1.421 3.704
S 5.365 1.465 -2.233

Frequencies (harmonic, cm-1): 12, 31, 34, 52, 82, 97, 113, 146, 164, 168, 197, 218, 256, 269, 278, 289, 307, 347, 394, 413, 426, 440, 445, 470, 481, 504, 550, 561, 570, 600, 636, 648, 669, 708, 755, 771, 781, 789, 803, 823, 872, 878, 888, 896, 915, 948, 949, 974, 1007, 1012, 1014, 1077, 1080, 1107, 1114, 1131, 1146, 1164, 1180, 1190, 1199, 1230, 1231, 1264, 1278, 1294, 1306, 1309, 1313, 1352, 1358, 1363, 1388, 1421, 1428, 1466, 1484, 1490, 1492, 1494, 1503, 1589, 1601, 1628, 1670, 3027, 3034, 3057, 3085, 3091, 3112, 3117, 3178, 3186, 3207, 3220, 3239, 3242, 3837
Zero-point energy: 697.6 kJ/mol
Entropy at 298.15 K (vibrations below 60 cm^-1 counted as 60): 588.6 J/(mol K)
Rotational constants (GHz): 0.671, 0.127, 0.113